## Reaction enthalpies from bond strengths, calculated (isolated molecules, 298.15 K, bond dissociation enthalpies in kcal/mol, ±0.5 kcal/mol)

Cc1ccc([N+](=O)[O-])o1 + methane (C) -> CCc1ccc([N+](=O)[O-])o1 + hydrogen ([H][H])
Broken: C-H in Cc1ccc([N+](=O)[O-])o1 86.8, C-H in methane (C) 104.7
Formed: C-C in CCc1ccc([N+](=O)[O-])o1 74.6, H-H in hydrogen ([H][H]) 104.1
ΔH = 191.5 - 178.7 = 12.8 kcal/mol

NC(Cl)Cc1ccc(Cl)cc1 + hydrogen sulfide (S) -> SCc1ccc(Cl)cc1 + NCCl
Broken: C-C in NC(Cl)Cc1ccc(Cl)cc1 75.8, S-H in hydrogen sulfide (S) 90.9
Formed: C-S in SCc1ccc(Cl)cc1 61.9, C-H in NCCl 96.1
ΔH = 166.7 - 158.0 = 8.7 kcal/mol

COC(=O)C1CCCC(C)C1C + chloromethane (CCl) -> ethane (CC) + COC(=O)C1CCCC(Cl)C1C
Broken: C-C in COC(=O)C1CCCC(C)C1C 88.4, C-Cl in chloromethane (CCl) 83.6
Formed: C-C in ethane (CC) 90.0, C-Cl in COC(=O)C1CCCC(Cl)C1C 85.8
ΔH = 172.0 - 175.8 = -3.8 kcal/mol

CSCCCCC(C)(C)C + bromine (BrBr) -> hydrogen bromide (Br) + CSCCC(Br)CC(C)(C)C
Broken: H-C in CSCCCCC(C)(C)C 98.3, Br-Br in bromine (BrBr) 46.0
Formed: H-Br in hydrogen bromide (Br) 87.2, C-Br in CSCCC(Br)CC(C)(C)C 70.2
ΔH = 144.3 - 157.4 = -13.1 kcal/mol

Nc1c[nH]c2ccccc12 + hydrogen bromide (Br) -> Brc1c[nH]c2ccccc12 + ammonia (N)
Broken: C-N in Nc1c[nH]c2ccccc12 106.4, Br-H in hydrogen bromide (Br) 87.2
Formed: C-Br in Brc1c[nH]c2ccccc12 87.8, N-H in ammonia (N) 107.2
ΔH = 193.6 - 195.0 = -1.4 kcal/mol

CCOc1nc(C#N)c(C)c(N(O)C(N)=O)c1F + chlorine (ClCl) -> hydrogen chloride (Cl) + Cc1c(C#N)nc(OC(C)Cl)c(F)c1N(O)C(N)=O
Broken: H-C in CCOc1nc(C#N)c(C)c(N(O)C(N)=O)c1F 98.0, Cl-Cl in chlorine (ClCl) 57.8
Formed: H-Cl in hydrogen chloride (Cl) 103.0, C-Cl in Cc1c(C#N)nc(OC(C)Cl)c(F)c1N(O)C(N)=O 82.9
ΔH = 155.8 - 185.9 = -30.1 kcal/mol